**Reaction enthalpies from bond strengths, computed (isolated molecules, 298.15 K, bond dissociation enthalpies in kJ/mol, from a machine-learned potential, ±2 kJ/mol)**

CS(=O)(=O)Oc1ncccc1O + Cl → CS(=O)(=O)Oc1nccc(Cl)c1O + [H][H]; broken C-H in CS(=O)(=O)Oc1ncccc1O 482, Cl-H in Cl 431; formed C-Cl in CS(=O)(=O)Oc1nccc(Cl)c1O 405, H-H in [H][H] 435; ΔH 913 - 840 = 73 kJ/mol